Computed proton affinities (isolated molecules, 298.15 K, machine-learned potential, ±0.02 eV)

NCCNC(=O)OCCN

| ion formed | atom | proton affinity (eV) |
| --- | --- | --- |
| NCCOC(=O)NCC[NH3+] | N | 10.237 |
| NCCNC(=O)OCC[NH3+] | N | 10.170 |

CC(=O)NCC(C)CC(=O)O

| ion formed | atom | proton affinity (eV) |
| --- | --- | --- |
| CC(=[OH+])NCC(C)CC(=O)O | O | 9.702 |

C#Cc1nc(NC(C)=O)co1

| ion formed | atom | proton affinity (eV) |
| --- | --- | --- |
| C#Cc1[nH+]c(NC(C)=O)co1 | N | 9.341 |
| C#Cc1nc(NC(C)=[OH+])co1 | O | 9.305 |

C=CC(CCO)OC=CSC

| ion formed | atom | proton affinity (eV) |
| --- | --- | --- |
| C=CC(CC[OH2+])OC=CSC | O | 9.097 |
| C=CC(CCO)OC=C[SH+]C | S | 9.076 |
| C=CC(CCO)[OH+]C=CSC | O | 9.045 |

ON1CCC(Cc2ccccc2)CC1

| ion formed | atom | proton affinity (eV) |
| --- | --- | --- |
| O[NH+]1CCC(Cc2ccccc2)CC1 | N | 9.589 |
| [OH2+]N1CCC(Cc2ccccc2)CC1 | O | 8.109 |

COC1CCC(C2CC2)CC1

| ion formed | atom | proton affinity (eV) |
| --- | --- | --- |
| C[OH+]C1CCC(C2CC2)CC1 | O | 8.708 |

CC(=O)Nc1coc(N(C)C)n1

| ion formed | atom | proton affinity (eV) |
| --- | --- | --- |
| CC(=[OH+])Nc1coc(N(C)C)n1 | O | 9.743 |
| CC(=O)Nc1coc([NH+](C)C)n1 | N | 9.098 |

NCc1cc(C(N)=O)nc(C(=O)O)n1

| ion formed | atom | proton affinity (eV) |
| --- | --- | --- |
| NCc1cc(C(N)=O)nc(C(=O)O)[nH+]1 | N | 9.590 |
| NC(=O)c1cc(C[NH3+])nc(C(=O)O)n1 | N | 9.455 |
| NCc1cc(C(N)=O)[nH+]c(C(=O)O)n1 | N | 9.379 |
| NCc1cc(C(N)=[OH+])nc(C(=O)O)n1 | O | 9.028 |
| NCc1cc(C(N)=O)nc(C(O)=[OH+])n1 | O | 8.677 |

O=C1OC(F)CC1Cl

| ion formed | atom | proton affinity (eV) |
| --- | --- | --- |
| [OH+]=C1OC(F)CC1Cl | O | 8.088 |

CC(=O)Nc1ccccc1Br

| ion formed | atom | proton affinity (eV) |
| --- | --- | --- |
| CC(=[OH+])Nc1ccccc1Br | O | 9.127 |

CC1(Br)CN(CC(=O)C2(NN)CCCSC2)C1

| ion formed | atom | proton affinity (eV) |
| --- | --- | --- |
| CC1(Br)C[NH+](CC(=O)C2(NN)CCCSC2)C1 | N | 10.309 |
| CC1(Br)CN(CC(=O)C2([NH2+]N)CCCSC2)C1 | N | 9.822 |
| CC1(Br)CN(CC(=O)C2(NN)CCC[SH+]C2)C1 | S | 9.214 |

OC(c1cnc2ccccc2c1)C1CCSCC1

| ion formed | atom | proton affinity (eV) |
| --- | --- | --- |
| OC(c1c[nH+]c2ccccc2c1)C1CCSCC1 | N | 9.935 |
| OC(c1cnc2ccccc2c1)C1CC[SH+]CC1 | S | 8.954 |